Relaxed molecules: calculated positions (bohr); atoms in the order of the SMILES, hydrogens last

N#C/N=C\C=C/Oc1ccccc1

atom x y z
N1 -0.723 -1.633 11.257
C2 -0.071 -0.125 9.797
N3 0.748 1.726 8.264
C4 0.444 1.427 5.858
C5 -0.690 -0.724 4.633
C6 -0.975 -0.862 2.113
O7 -0.335 1.072 0.581
C8 -0.039 0.540 -1.963
C9 1.050 -1.698 -2.789
C10 1.338 -2.089 -5.376
C11 0.571 -0.255 -7.092
C12 -0.486 1.989 -6.219
C13 -0.800 2.398 -3.648
H14 1.125 2.956 4.678
H15 -1.350 -2.286 5.769
H16 -1.794 -2.497 1.195
H17 1.704 -3.092 -1.448
H18 2.186 -3.824 -6.038
H19 0.807 -0.568 -9.094
H20 -1.078 3.424 -7.545
H21 -1.629 4.120 -2.929

Double bonds: N3=C4, C5=C6
Triple bond: N1#C2
Aromatic bonds: C8:C9, C8:C13, C9:C10, C10:C11, C11:C12, C12:C13

N3=C4 Z: C2 and C5 on the same side
C5=C6 Z: C4 and O7 on the same side

C[C@@H]1C(=O)N[C@@H]1C=O

atom x y z
C1 -3.126 0.191 -0.547
C2 -1.022 -0.510 1.264
C3 0.379 1.762 2.421
O4 -0.250 3.621 3.556
N5 2.680 0.894 1.579
C6 1.632 -1.214 0.162
C7 1.863 -1.008 -2.661
O8 2.944 0.697 -3.718
H9 -4.642 1.109 0.497
H10 -3.900 -1.468 -1.487
H11 -2.465 1.512 -1.981
H12 -1.657 -1.848 2.690
H13 4.262 1.888 1.213
H14 2.328 -3.067 0.752
H15 0.976 -2.557 -3.742

Double bonds: C3=O4, C7=O8

CC#C/C=C/N(C)CCC

atom x y z
C1 -2.527 -8.690 3.101
C2 -1.423 -6.561 1.738
C3 -0.515 -4.790 0.610
C4 0.615 -2.740 -0.714
C5 -0.640 -0.547 -1.097
N6 0.195 1.483 -2.462
C7 2.733 1.420 -3.449
C8 -0.894 3.956 -1.983
C9 0.485 5.504 0.021
C10 0.511 4.238 2.602
H11 -1.114 -9.625 4.267
H12 -3.306 -10.084 1.799
H13 -4.048 -8.055 4.336
H14 2.514 -3.003 -1.417
H15 -2.522 -0.327 -0.322
H16 4.168 1.409 -1.956
H17 3.031 3.072 -4.638
H18 2.990 -0.269 -4.596
H19 -2.854 3.664 -1.412
H20 -0.921 5.000 -3.764
H21 -0.433 7.350 0.140
H22 2.420 5.857 -0.608
H23 1.466 2.416 2.532
H24 -1.407 3.907 3.279
H25 1.477 5.412 3.990

Double bond: C4=C5
Triple bond: C2#C3

C4=C5 E: C3 and N6 on opposite sides

C=C([SiH3])CO/C=C\CN

atom x y z
C1 -3.105 2.111 5.162
C2 -1.690 2.476 3.098
Si3 -2.869 4.358 0.353
C4 0.929 1.381 2.933
O5 1.406 0.298 0.515
C6 0.127 -1.903 0.075
C7 0.416 -3.222 -2.048
C8 2.152 -2.520 -4.160
N9 3.770 -4.683 -4.782
H10 -2.432 0.976 6.731
H11 -4.964 2.940 5.357
H12 -3.383 2.717 -1.841
H13 -5.226 5.629 1.132
H14 -0.964 6.261 -0.374
H15 1.248 -0.019 4.419
H16 2.338 2.869 3.124
H17 -1.152 -2.493 1.563
H18 -0.660 -4.947 -2.240
H19 1.044 -2.083 -5.845
H20 3.196 -0.814 -3.646
H21 4.927 -4.241 -6.237
H22 4.894 -5.086 -3.289

Double bonds: C1=C2, C6=C7

C6=C7 Z: O5 and C8 on the same side

CC(C)(C)[C@@H]1C[C@H]1c1cccs1

atom x y z
C1 1.245 4.314 1.193
C2 -0.814 3.254 -0.531
C3 -0.794 4.670 -3.049
C4 -3.378 3.623 0.734
C5 -0.204 0.499 -1.058
C6 -2.114 -1.391 -1.957
C7 -1.002 -1.641 0.654
C8 0.793 -3.696 1.235
C9 1.536 -5.701 -0.218
C10 3.387 -7.246 0.975
C11 4.016 -6.394 3.325
S12 2.377 -3.706 4.082
H13 1.303 3.287 2.981
H14 3.100 4.151 0.306
H15 0.904 6.307 1.599
H16 1.022 4.447 -4.000
H17 -1.122 6.685 -2.755
H18 -2.264 3.951 -4.301
H19 -3.440 2.755 2.602
H20 -4.917 2.849 -0.397
H21 -3.737 5.636 0.976
H22 1.667 0.235 -1.852
H23 -4.071 -0.828 -2.070
H24 -1.529 -2.731 -3.379
H25 -2.256 -1.135 2.187
H26 0.771 -6.073 -2.071
H27 4.195 -8.916 0.133
H28 5.333 -7.204 4.650

Aromatic bonds: C8:C9, C8:S12, C9:C10, C10:C11, C11:S12

OCC/C=C/C=C/C=C\C(F)F

atom x y z
O1 3.120 0.600 6.718
C2 3.891 3.108 6.208
C3 2.136 4.418 4.330
C4 2.219 3.139 1.814
C5 0.388 1.633 0.911
C6 0.557 0.323 -1.483
C7 -1.262 -1.211 -2.392
C8 -1.017 -2.503 -4.792
C9 -2.702 -4.057 -5.875
C10 -5.193 -4.748 -4.785
F11 -7.075 -4.080 -6.414
F12 -5.349 -7.303 -4.508
H13 2.927 -0.252 5.127
H14 3.852 4.092 8.013
H15 5.835 3.149 5.500
H16 0.218 4.385 5.082
H17 2.723 6.388 4.147
H18 3.929 3.382 0.701
H19 -1.327 1.375 2.006
H20 2.264 0.603 -2.587
H21 -2.956 -1.479 -1.276
H22 0.733 -2.157 -5.800
H23 -2.303 -4.916 -7.685
H24 -5.612 -3.894 -2.964

Double bonds: C4=C5, C6=C7, C8=C9

C4=C5 E: C3 and C6 on opposite sides
C6=C7 E: C5 and C8 on opposite sides
C8=C9 Z: C7 and C10 on the same side

C=C(/C=C/CN)c1ccccc1

atom x y z
C1 -4.739 1.166 -2.132
C2 -2.531 0.747 -0.951
C3 -1.766 2.377 1.150
C4 0.176 1.974 2.720
C5 0.812 3.688 4.871
N6 3.435 4.537 4.651
C7 -0.881 -1.374 -1.757
C8 -1.858 -3.814 -1.959
C9 -0.347 -5.799 -2.784
C10 2.165 -5.369 -3.415
C11 3.159 -2.943 -3.216
C12 1.650 -0.963 -2.383
H13 -5.968 2.691 -1.546
H14 -5.339 0.005 -3.700
H15 -2.956 4.023 1.461
H16 1.400 0.353 2.467
H17 0.658 2.640 6.643
H18 -0.569 5.229 4.949
H19 3.626 5.669 3.122
H20 3.933 5.574 6.177
H21 -3.809 -4.151 -1.449
H22 -1.128 -7.682 -2.921
H23 3.345 -6.909 -4.054
H24 5.110 -2.591 -3.709
H25 2.428 0.921 -2.236

Double bonds: C1=C2, C3=C4
Aromatic bonds: C7:C8, C7:C12, C8:C9, C9:C10, C10:C11, C11:C12

C3=C4 E: C2 and C5 on opposite sides

C[S@@](=O)C=C=Cc1ccncc1

atom x y z
C1 4.633 6.850 -0.785
S2 3.297 4.065 -2.198
O3 5.370 2.849 -3.622
C4 2.982 2.351 0.705
C5 0.793 1.412 1.331
C6 -1.441 0.456 1.829
C7 -2.320 -1.997 0.872
C8 -0.911 -3.442 -0.822
C9 -1.881 -5.731 -1.645
N10 -4.115 -6.668 -0.917
C11 -5.451 -5.270 0.701
C12 -4.651 -2.951 1.638
H13 5.053 8.149 -2.322
H14 6.366 6.322 0.186
H15 3.268 7.680 0.508
H16 4.716 2.026 1.750
H17 -2.723 1.521 3.021
H18 0.906 -2.793 -1.496
H19 -0.817 -6.879 -2.961
H20 -7.254 -6.040 1.278
H21 -5.826 -1.913 2.947

Double bonds: S2=O3, C4=C5, C5=C6
Aromatic bonds: C7:C8, C7:C12, C8:C9, C9:N10, N10:C11, C11:C12